## Enthalpies of isomers (computed, gas phase, 298.15 K)

### C7H8N6O3S (±0.7 kcal/mol)

isomer,relative enthalpy (kcal/mol)
NC(=O)C[C@@H](OCc1nnno1)c1ncsn1,1.0
CNc1nccc(O)c1S(=O)(=O)c1nnn[nH]1,0.0
O/N=C\Cn1ncnc1Sc1ncc(NO)o1,59.2
Cc1cc(NS(=O)(=O)c2nnno2)c(C)nn1,43.1
COCS(=O)(=O)c1nnnc2nc(C)nnc12,63.0
C[C@@H](NS(=O)(=O)c1nnon1)c1ccnnc1,61.3

### C8H14N2O (±0.5 kcal/mol)

isomer,relative enthalpy (kcal/mol)
N[C@@]12NCC[C@@H]1CC[C@@H]2C=O,0.0
CC(C)c1n[nH]cc1CCO,6.2
C1C[C@@H]2C[C@@H]3NCO[C@@H]3[C@@H]2N1,11.4
C1CC[C@@H]2[C@H]3OCN[C@@]23NC1,35.2
O=C(NC1CC1)N1CCCC1,6.1

### C6H12N2O3Si (±0.5 kcal/mol)

isomer,relative enthalpy (kcal/mol)
C[Si](C)(C)[C@@](O)(C#N)C[N+](=O)[O-],0.0
C[Si](C)(C)[C@@H]1NC(=O)[C@H]1[N+](=O)[O-],2.1

### C6H6N2O2 (±0.5 kcal/mol)

isomer,relative enthalpy (kcal/mol)
Cc1cccnc1[N+](=O)[O-],87.1
NC(=O)c1ccnc(O)c1,4.3
NC(=O)c1ccc(C=O)[nH]1,10.5
Nc1ccc([N+](=O)[O-])cc1,77.6
NC(=O)c1ncccc1O,0.0
C#CCN(CC#N)C(=O)O,59.3
O=[N+]([O-])Nc1ccccc1,96.6
NC(=O)c1cccnc1O,1.5

### C12H16N2O3 (±0.3 kcal/mol)

isomer,relative enthalpy (kcal/mol)
COc1ccc(CC(=O)O/N=C\N(C)C)cc1,3.2
COc1ccc(CC(=O)O/N=C/N(C)C)cc1,0.0

### C11H16N2O2S (±0.7 kcal/mol)

isomer,relative enthalpy (kcal/mol)
CO/C(C[S@@](C)=O)=N/Cc1ccc(N)cc1,29.1
C[S@@](=O)CNC(=O)[C@H](N)Cc1ccccc1,4.6
NCc1cccc(S(=O)(=O)NCC2CC2)c1,30.0
CS(=O)(=O)N1CCN(c2ccccc2)CC1,14.0
NCCNS(=O)(=O)c1cccc(C2CC2)c1,27.1
Cc1ccc(CNC(=O)[C@@H](N)[S@@](C)=O)cc1,0.0